**Enthalpies of isomers of C14H23NO5, calculated (isolated molecules, 298.15 K, machine-learned potential, ±0.3 kcal/mol)**

{"isomer": "COC(=O)[C@]1(C(C)=O)CC[C@H](NC[C@@H]2OCC[C@@H]2O)C1", "delta_h_relative_to_the_lowest_isomer_listed_kcal_per_mol": 0.0}
{"isomer": "COC(=O)[C@]1(C(C)=O)CC[C@@H](NC[C@H]2OCC[C@@H]2O)C1", "delta_h_relative_to_the_lowest_isomer_listed_kcal_per_mol": 2.6}
{"isomer": "COC(=O)[C@]1(C(C)=O)CC[C@H](NC[C@@H]2OCC[C@H]2O)C1", "delta_h_relative_to_the_lowest_isomer_listed_kcal_per_mol": 2.7}
{"isomer": "COC(=O)[C@]1(C(C)=O)CC[C@H](NC[C@H]2OCC[C@@H]2O)C1", "delta_h_relative_to_the_lowest_isomer_listed_kcal_per_mol": 3.0}